Conformers of C#CCCC(=O)C(=O)CCC(=O)O (computed, isolated molecules, atoms numbered as in the SMILES, hydrogens last, ±0.4 kJ/mol)

conformer,shape,relative energy (kJ/mol)
1,C2-C3-C4-C5 -71°; C3-C4-C5-O6 -13°; C4-C5-C7-O8 -11°; C5-C7-C9-C10 -166°; C7-C9-C10-C11 66°,0.0
2,C2-C3-C4-C5 -71°; C3-C4-C5-O6 -12°; C4-C5-C7-O8 9°; C5-C7-C9-C10 171°; C7-C9-C10-C11 -68°,0.9
3,C2-C3-C4-C5 -63°; C3-C4-C5-O6 115°; C4-C5-C7-O8 -31°; C5-C7-C9-C10 -163°; C7-C9-C10-C11 64°,1.7
4,C2-C3-C4-C5 50°; C3-C4-C5-O6 -120°; C4-C5-C7-O8 11°; C5-C7-C9-C10 -170°; C7-C9-C10-C11 68°,2.2
5,C2-C3-C4-C5 48°; C3-C4-C5-O6 -124°; C4-C5-C7-O8 14°; C5-C7-C9-C10 -174°; C7-C9-C10-C11 68°,2.2